Calculated proton affinities (isolated molecules, 298.15 K, ±0.02 eV)

**CN(C)c1cscc1Cc1ccccc1**

ion formed	atom	proton affinity (eV)
C[NH+](C)c1cscc1Cc1ccccc1	N	10.078

**CN1CCOC(C(=O)O)C1**

ion formed	atom	proton affinity (eV)
C[NH+]1CCOC(C(=O)O)C1	N	9.841
CN1CC[OH+]C(C(=O)O)C1	O	8.546

**O=C(O)c1coc(C(=O)O)n1**

ion formed	atom	proton affinity (eV)
O=C(O)c1coc(C(=O)O)[nH+]1	N	8.879
O=C(O)c1nc(C(O)=[OH+])co1	O	8.418
O=C(O)c1coc(C(O)=[OH+])n1	O	8.180
O=C([OH2+])c1coc(C(=O)O)n1	O	7.558
O=C(O)c1coc(C(=O)[OH2+])n1	O	7.323